# Conformers of O=C(O)C[C@@H]1C=C[C@H](Cc2ccccc2)C=C1 (computed, gas phase, atoms numbered as in the SMILES, hydrogens last, from a machine-learned potential, ±0.4 kJ/mol)

conformer,shape,energy above the lowest (kJ/mol)
1,O1-C2-O3-H18 1°; O1-C2-C4-C5 7°; C2-C4-C5-C6 -169°; C7-C8-C9-C10 -63°; C8-C9-C10-C11 -89°,0.00
2,O1-C2-O3-H18 8°; O1-C2-C4-C5 -100°; C2-C4-C5-C6 55°; C7-C8-C9-C10 -69°; C8-C9-C10-C11 -98°,2.27
3,O1-C2-O3-H18 1°; O1-C2-C4-C5 125°; C2-C4-C5-C6 -58°; C7-C8-C9-C10 -63°; C8-C9-C10-C11 -91°,4.17
4,O1-C2-O3-H18 -1°; O1-C2-C4-C5 -14°; C2-C4-C5-C6 -66°; C7-C8-C9-C10 172°; C8-C9-C10-C11 102°,7.26
5,O1-C2-O3-H18 1°; O1-C2-C4-C5 15°; C2-C4-C5-C6 -170°; C7-C8-C9-C10 172°; C8-C9-C10-C11 -77°,7.46